# Boat cut from silver chloride, Ag13Cl13, calculated

Root-mean-square spreads of the atoms along three axes (Å): as cut 3.9 × 3.5 × 1.1, relaxed 2.8 × 2.0 × 1.9

Energy released: 11.7 eV, ±2%

As cut (Å):
Ag -5.44 -2.69 2.68
Ag -5.39 0.02 0.01
Cl -5.38 -0.03 2.70
Cl -2.70 -2.70 2.70
Cl -2.71 -0.00 0.01
Ag -2.67 -0.01 2.71
Ag 0.01 -2.70 2.70
Ag -0.01 -0.02 -0.03
Cl 0.01 -0.00 2.67
Ag 0.03 0.01 5.39
Cl 0.01 -0.00 8.13
Ag -0.03 -0.01 10.79
Cl -0.01 0.00 13.48
Cl 2.72 -2.69 2.70
Cl 2.70 -0.02 -0.03
Ag 2.70 0.01 2.68
Cl 2.67 -0.00 5.38
Ag 2.68 -0.01 8.12
Cl 2.70 0.00 10.79
Ag 5.39 -2.72 2.70
Ag 5.41 -0.03 -0.01
Cl 5.39 0.01 2.68
Ag 5.40 -0.01 5.37
Cl 5.42 -0.04 8.09
Cl 8.08 -2.70 2.74
Ag 8.10 -0.00 2.68

Relaxed (Å):
Ag -0.80 -3.26 3.32
Ag -1.89 -1.18 1.11
Cl -2.89 -2.16 3.08
Cl 1.08 -4.59 3.91
Cl -0.92 -0.69 -0.99
Ag -1.39 -0.16 4.18
Ag 0.86 -3.09 5.85
Ag 0.30 1.00 0.13
Cl -1.93 1.52 2.47
Ag 1.70 1.96 7.12
Cl -0.30 -0.88 6.26
Ag 1.73 -0.90 8.64
Cl 1.32 1.33 9.36
Cl 1.25 -1.02 2.57
Cl 1.64 2.76 1.03
Ag 0.24 2.17 3.32
Cl 2.10 2.60 4.85
Ag 1.86 -0.11 4.89
Cl 2.08 -3.25 8.14
Ag 2.94 -2.59 3.42
Ag 3.34 1.21 1.63
Cl 5.27 -0.10 1.97
Ag 4.75 -0.31 4.27
Cl 3.90 -0.24 6.51
Cl 5.04 -3.31 4.39
Ag 3.76 -3.05 6.39


# Chair cut from zinc sulfide, Zn10S10

Root-mean-square spreads of the atoms along three axes (Å): as cut 3.5 × 2.3 × 1.7, relaxed 2.1 × 2.0 × 1.6

Energy released: 20.9 eV, ±2%